Acidities (calculated, gas phase, 298.15 K, ±0.5 kcal/mol):

**COC(=O)C(O)S(C)(=O)=O**

ion formed,atom,deprotonation enthalpy (kcal/mol)
COC(=O)C([O-])S(C)(=O)=O,O,342.2
COC(=O)[C-](O)S(C)(=O)=O,C,349.2
[CH2-]S(=O)(=O)C(O)C(=O)OC,C,356.9

**CON1CCOC(N)C1**

ion formed,atom,deprotonation enthalpy (kcal/mol)
CON1CCOC([NH-])C1,N,383.5

**CCc1cnccc1N**

ion formed,atom,deprotonation enthalpy (kcal/mol)
CCc1cnccc1[NH-],N,355.9

**Cc1cc(OC(F)(F)F)c(S)o1**

ion formed,atom,deprotonation enthalpy (kcal/mol)
Cc1cc(OC(F)(F)F)c([S-])o1,S,329.9

**COC(=O)C1CCOCC1**

ion formed,atom,deprotonation enthalpy (kcal/mol)
COC(=O)[C-]1CCOCC1,C,368.0

**NC(=O)COC(=O)C(O)O**

ion formed,atom,deprotonation enthalpy (kcal/mol)
NC(=O)COC(=O)C([O-])O,O,337.9
[NH-]C(=O)COC(=O)C(O)O,N,344.3
NC(=O)[CH-]OC(=O)C(O)O,C,357.8
NC(=O)COC(=O)[C-](O)O,C,359.7